Electron affinities of radicals, calculated (gas phase, 298.15 K, ±2 kJ/mol):

| radical | anion | electron affinity (kJ/mol) |
| --- | --- | --- |
| O=Cc1ncnc([S])n1 | O=Cc1ncnc([S-])n1 | 340 |
| [C]#CCS(=O)(=O)NCC#N | [C-]#CCS(=O)(=O)NCC#N | 400 |
| C#C[CH]S(=O)(=O)NCC#N | C#C[CH-]S(=O)(=O)NCC#N | 278 |
| C#CCS(=O)(=O)[N]CC#N | C#CCS(=O)(=O)[N-]CC#N | 368 |
| C#CCS(=O)(=O)N[CH]C#N | C#CCS(=O)(=O)N[CH-]C#N | 212 |
| C=C[CH]C(=O)NCc1ccc(Cl)cc1 | C=C[CH-]C(=O)NCc1ccc(Cl)cc1 | 169 |
| C=CCC(=O)[N]Cc1ccc(Cl)cc1 | C=CCC(=O)[N-]Cc1ccc(Cl)cc1 | 307 |
| [NH]CCOC(=O)C(N)C=O | [NH-]CCOC(=O)C(N)C=O | 129 |
| NCCOC(=O)[C](N)C=O | NCCOC(=O)[C-](N)C=O | 195 |
| [NH]C(C=O)C(=O)OCCN | [NH-]C(C=O)C(=O)OCCN | 189 |